# Computed conformers (gas phase, atoms numbered as in the SMILES, hydrogens last, ±0.004 eV)

## O=C(CCl)Nc1cnoc1

conformer  shape                                                  energy above the lowest (eV)
1          O1-C2-C3-Cl4 -180°; O1-C2-N5-C6 0°; C2-N5-C6-C7 -180°  0.000
2          O1-C2-C3-Cl4 179°; O1-C2-N5-C6 0°; C2-N5-C6-C7 1°      0.061
3          O1-C2-C3-Cl4 97°; O1-C2-N5-C6 177°; C2-N5-C6-C7 -102°  0.270

## O=C(CCl)c1ccccc1C(=O)N[C@@]12CCS[C@@H]1CCCCNC2

conformer  shape                                                                                                                                    energy above the lowest (eV)
1          O1-C2-C3-Cl4 10°; O1-C2-C5-C6 -112°; C9-C10-C11-O12 -131°; C10-C11-N13-C14 164°; C11-N13-C14-C15 67°                                     0.000
2          O1-C2-C3-Cl4 -162°; O1-C2-C5-C6 95°; C9-C10-C11-O12 147°; C10-C11-N13-C14 -174°; C11-N13-C14-C15 59°                                     0.008
3          O1-C2-C3-Cl4 -103°; O1-C2-C5-C6 92°; C9-C10-C11-O12 145°; C10-C11-N13-C14 -175°; C11-N13-C14-C15 59°                                     0.056
4          O1-C2-C3-Cl4 -9°; O1-C2-C5-C6 112°; C9-C10-C11-O12 130°; C10-C11-N13-C14 -175°; C11-N13-C14-C15 58°                                      0.059
5          O1-C2-C3-Cl4 132°; O1-C2-C5-C6 -39°; C9-C10-C11-O12 122°; C10-C11-N13-C14 172°; C11-N13-C14-C15 -161°; hydrogen bond N23-H···O12 1.95 Å  0.135

## O=C(CCl)c1ccccc1C(=O)N[C@@]12CCS[C@H]1CCCCNC2

conformer  shape                                                                                                 energy above the lowest (eV)
1          O1-C2-C3-Cl4 -93°; O1-C2-C5-C6 53°; C9-C10-C11-O12 -152°; C10-C11-N13-C14 -169°; C11-N13-C14-C15 61°  0.000
2          O1-C2-C3-Cl4 129°; O1-C2-C5-C6 142°; C9-C10-C11-O12 -55°; C10-C11-N13-C14 180°; C11-N13-C14-C15 69°   0.013
3          O1-C2-C3-Cl4 -178°; O1-C2-C5-C6 67°; C9-C10-C11-O12 27°; C10-C11-N13-C14 170°; C11-N13-C14-C15 62°    0.042
4          O1-C2-C3-Cl4 128°; O1-C2-C5-C6 138°; C9-C10-C11-O12 -62°; C10-C11-N13-C14 -178°; C11-N13-C14-C15 59°  0.060
5          O1-C2-C3-Cl4 135°; O1-C2-C5-C6 -43°; C9-C10-C11-O12 132°; C10-C11-N13-C14 177°; C11-N13-C14-C15 -20°  0.081

## O=C(CCl)c1ccncn1

conformer  shape                                energy above the lowest (eV)
1          O1-C2-C3-Cl4 0°; O1-C2-C5-C6 0°      0.000
2          O1-C2-C3-Cl4 107°; O1-C2-C5-C6 -13°  0.010

## O=C(CCl)c1cnnc(SC2CCCCC2)c1

conformer  shape                                                                                               energy above the lowest (eV)
1          O1-C2-C3-Cl4 -114°; O1-C2-C5-C6 6°; N8-C9-S10-C11 6°; C9-S10-C11-C12 -163°; S10 on C11 equatorial   0.000
2          O1-C2-C3-Cl4 115°; O1-C2-C5-C6 170°; N8-C9-S10-C11 5°; C9-S10-C11-C12 -163°; S10 on C11 equatorial  0.001
3          O1-C2-C3-Cl4 115°; O1-C2-C5-C6 172°; N8-C9-S10-C11 -8°; C9-S10-C11-C12 164°; S10 on C11 equatorial  0.003
4          O1-C2-C3-Cl4 0°; O1-C2-C5-C6 179°; N8-C9-S10-C11 5°; C9-S10-C11-C12 75°; S10 on C11 equatorial      0.038
5          O1-C2-C3-Cl4 2°; O1-C2-C5-C6 -3°; N8-C9-S10-C11 -8°; C9-S10-C11-C12 164°; S10 on C11 equatorial     0.045

## O=C(CCl)c1coc(CO)c1NCN1CCC(Br)CC1

conformer  shape                                                                                                                                                                                                        energy above the lowest (eV)
1          O1-C2-C3-Cl4 118°; O1-C2-C5-C6 177°; O7-C8-C9-O10 106°; C8-C9-O10-H26 67°; C8-C11-N12-C13 -21°; C13 on N14 equatorial; Br18 on C17 axial; hydrogen bond O10-H···N14 1.90 Å; hydrogen bond N12-H···O1 2.07 Å  0.000
2          O1-C2-C3-Cl4 120°; O1-C2-C5-C6 163°; O7-C8-C9-O10 -163°; C8-C9-O10-H26 42°; C8-C11-N12-C13 -101°; C13 on N14 equatorial; Br18 on C17 equatorial; hydrogen bond O10-H···N14 1.92 Å                            0.248
3          O1-C2-C3-Cl4 117°; O1-C2-C5-C6 177°; O7-C8-C9-O10 -105°; C8-C9-O10-H26 54°; C8-C11-N12-C13 -19°; C13 on N14 equatorial; Br18 on C17 equatorial; hydrogen bond N12-H···O1 2.05 Å                              0.258
4          O1-C2-C3-Cl4 -115°; O1-C2-C5-C6 178°; O7-C8-C9-O10 -60°; C8-C9-O10-H26 56°; C8-C11-N12-C13 58°; C13 on N14 equatorial; Br18 on C17 axial; hydrogen bond N12-H···O1 2.13 Å                                    0.343
5          O1-C2-C3-Cl4 106°; O1-C2-C5-C6 2°; O7-C8-C9-O10 91°; C8-C9-O10-H26 -58°; C8-C11-N12-C13 -1°; C13 on N14 equatorial; Br18 on C17 axial                                                                        0.361